Geometry and vibrations (calculated, gas phase, Å, at the energy minimum)

**O/N=C\c1[nH]c(C(F)F)nc1Cc1nnc(F)c(C(F)(F)F)n1, C10H6F6N6O**

Harmonic vibrations (cm^-1): 6, 11, 20, 27, 40, 78, 94, 102, 109, 122, 144, 180, 186, 253, 265, 290, 293, 333, 353, 370, 398, 421, 439, 445, 465, 499, 540, 558, 566, 588, 605, 612, 657, 664, 691, 716, 756, 764, 788, 795, 811, 856, 891, 900, 928, 936, 949, 1039, 1090, 1100, 1118, 1135, 1152, 1192, 1209, 1238, 1247, 1285, 1312, 1326, 1339, 1363, 1368, 1375, 1385, 1424, 1457, 1473, 1474, 1503, 1562, 1593, 1595, 1614, 1699, 3067, 3144, 3147, 3207, 3643, 3849
Zero-point energy: 474.0 kJ/mol
Entropy at 298.15 K (vibrations below 60 cm^-1 counted as 60): 615.4 J/(mol K)
Rotational constants (GHz): 0.395, 0.141, 0.123

29
O/N=C\c1[nH]c(C(F)F)nc1Cc1nnc(F)c(C(F)(F)F)n1 C10H6F6N6O
C -1.90 3.39 -1.63
F -0.93 3.69 -2.54
C -1.13 -0.15 1.71
F 4.12 -0.43 2.94
C -1.34 0.48 0.37
F 4.23 -1.24 0.15
C 3.26 -1.98 0.69
F 2.60 -2.57 -0.28
O -1.46 -1.15 -3.41
N -1.21 -2.07 -2.38
N 1.08 -1.04 1.24
F 3.83 -2.92 1.45
C 0.33 -0.26 2.04
N 0.77 0.42 3.09
H -1.93 4.16 -0.87
C -1.35 -0.11 -0.88
N 2.07 0.35 3.39
H -0.96 -2.18 -0.42
H -1.62 0.46 2.47
H -1.57 -1.15 1.73
C -1.17 -1.50 -1.23
H -1.64 0.81 -2.76
H -1.45 -1.71 -4.19
N -1.57 0.92 -1.77
C 2.35 -1.11 1.54
C -1.66 2.05 -1.04
C 2.84 -0.38 2.63
F -3.08 3.40 -2.32
N -1.53 1.83 0.25

**O/N=C/c1[nH]cnc1/C=N/[C@@H]1CCC[C@H](C(F)F)[C@H]1Br, C12H15BrF2N4O**

Harmonic vibrations (cm^-1): 13, 27, 30, 58, 70, 106, 110, 117, 142, 149, 173, 192, 204, 211, 280, 289, 311, 324, 353, 378, 396, 406, 420, 461, 476, 502, 513, 568, 603, 608, 682, 704, 725, 734, 785, 842, 847, 860, 876, 917, 940, 959, 966, 975, 992, 1001, 1019, 1069, 1085, 1099, 1106, 1117, 1129, 1152, 1161, 1171, 1184, 1219, 1239, 1251, 1272, 1284, 1292, 1293, 1332, 1335, 1356, 1368, 1376, 1385, 1386, 1393, 1416, 1419, 1428, 1439, 1478, 1492, 1498, 1509, 1526, 1607, 1674, 1701, 2962, 3028, 3039, 3040, 3050, 3051, 3088, 3093, 3108, 3112, 3134, 3182, 3265, 3653, 3842
Zero-point energy: 719.0 kJ/mol
Entropy at 298.15 K (vibrations below 60 cm^-1 counted as 60): 599.4 J/(mol K)
Rotational constants (GHz): 0.440, 0.132, 0.129

35
O/N=C/c1[nH]cnc1/C=N/[C@@H]1CCC[C@H](C(F)F)[C@H]1Br C12H15BrF2N4O
H 1.31 0.22 1.81
N -3.60 2.23 -0.91
Br -0.38 -2.16 -1.70
H 2.09 -3.40 2.49
H -4.57 3.86 -1.86
C -3.66 3.34 -1.61
N -2.44 3.77 -1.99
H 0.57 2.27 -1.33
N 0.31 4.04 -2.40
C 1.08 -2.89 0.66
C -0.28 -0.76 0.77
H 1.46 -1.07 -0.46
C 0.88 -1.63 2.82
H -0.22 0.23 2.66
C 1.98 -3.75 -0.20
H -2.62 0.10 0.25
H -2.21 4.58 -2.53
H 1.40 -1.34 3.74
H 0.20 -3.50 0.90
C 1.79 -2.49 1.96
N -0.58 0.46 0.04
F 3.11 -3.07 -0.53
C -1.81 0.74 -0.12
O 1.70 4.02 -2.53
C -1.51 2.88 -1.51
H 2.69 -1.94 1.71
H -1.19 -1.32 1.01
C 0.61 -1.65 -0.09
C 0.45 -0.39 2.06
C -2.25 1.93 -0.83
H 1.52 -4.10 -1.12
H 0.00 -2.21 3.13
H 1.88 4.81 -3.05
F 2.38 -4.85 0.51
C -0.10 3.03 -1.73

**O/N=C/c1[nH]cnc1/C=N\[C@@H]1CCC[C@H](C(F)F)[C@H]1Br, C12H15BrF2N4O**

Harmonic vibrations (cm^-1): 12, 27, 37, 66, 79, 94, 101, 127, 138, 153, 166, 185, 209, 215, 276, 298, 308, 347, 361, 391, 406, 408, 419, 459, 496, 521, 553, 566, 601, 614, 682, 702, 724, 733, 798, 843, 853, 854, 864, 911, 928, 942, 948, 962, 972, 1003, 1017, 1046, 1080, 1087, 1095, 1118, 1125, 1137, 1153, 1164, 1183, 1219, 1241, 1271, 1272, 1286, 1293, 1331, 1335, 1339, 1358, 1366, 1380, 1383, 1392, 1406, 1416, 1421, 1428, 1443, 1478, 1486, 1497, 1507, 1526, 1588, 1673, 1697, 3028, 3034, 3040, 3049, 3061, 3085, 3100, 3101, 3107, 3112, 3133, 3162, 3265, 3655, 3841
Zero-point energy: 719.9 kJ/mol
Entropy at 298.15 K (vibrations below 60 cm^-1 counted as 60): 597.3 J/(mol K)
Rotational constants (GHz): 0.561, 0.122, 0.109

35
O/N=C/c1[nH]cnc1/C=N\[C@@H]1CCC[C@H](C(F)F)[C@H]1Br C12H15BrF2N4O
N -1.97 0.77 -0.14
N -2.46 5.11 1.17
C 1.98 -1.04 -0.46
O -2.00 6.24 1.84
C -0.16 -2.97 0.03
C 1.18 -3.41 -0.52
C 1.84 -2.29 -1.33
H 2.71 -1.18 0.33
F 3.00 -3.84 -2.66
H -0.68 4.28 1.82
H 0.62 -1.96 1.77
H 1.21 -2.04 -2.19
C 0.07 1.45 1.19
C -1.23 1.69 0.58
H 1.84 -3.69 0.30
H 0.37 2.22 1.90
F 4.02 -3.08 -0.88
H -0.61 -3.78 0.61
Br 2.71 0.44 -1.53
C -1.62 4.15 1.28
H -3.87 0.97 -1.06
N 0.91 0.51 1.04
H -0.85 -2.74 -0.79
N -3.09 2.68 -0.04
C 3.17 -2.73 -1.89
H -0.96 -1.38 1.27
C -3.06 1.40 -0.49
H 3.67 -1.98 -2.49
H 1.07 -4.29 -1.16
H -2.70 6.88 1.68
H -3.81 3.37 -0.16
C -0.00 -1.73 0.90
C 0.65 -0.59 0.12
H -0.02 -0.30 -0.69
C -1.93 2.89 0.65

**O/N=C/c1c(C(F)(F)F)ccc2ncccc12, C11H7F3N2O**

Harmonic vibrations (cm^-1): 53, 54, 83, 106, 137, 175, 188, 208, 276, 299, 333, 350, 395, 402, 421, 435, 504, 511, 545, 563, 583, 602, 621, 661, 706, 754, 760, 788, 833, 861, 889, 927, 971, 978, 994, 1002, 1006, 1043, 1093, 1128, 1172, 1175, 1196, 1215, 1241, 1272, 1307, 1319, 1370, 1398, 1407, 1437, 1456, 1505, 1546, 1613, 1633, 1651, 1681, 3156, 3166, 3205, 3212, 3232, 3246, 3838
Zero-point energy: 436.0 kJ/mol
Entropy at 298.15 K (vibrations below 60 cm^-1 counted as 60): 488.0 J/(mol K)
Rotational constants (GHz): 0.689, 0.384, 0.259

24
O/N=C/c1c(C(F)(F)F)ccc2ncccc12 C11H7F3N2O
C 0.51 1.37 -1.31
H 2.59 -3.17 -0.58
H -0.09 2.01 -1.95
H 1.35 -4.23 1.29
N 0.03 -2.70 1.54
C -1.84 2.41 -0.01
F -0.91 3.37 0.08
C 0.32 -0.74 0.10
C -1.49 -0.90 1.75
F -2.85 2.77 0.78
C 1.41 -1.39 -0.53
C -0.35 -1.46 1.12
C 1.06 -3.25 0.94
C -1.95 0.33 1.37
H 3.11 2.18 -2.44
H 1.94 -0.90 -1.33
C -0.16 0.56 -0.27
F -2.31 2.43 -1.27
H -2.82 0.76 1.85
N 1.78 1.37 -1.43
H -1.97 -1.47 2.53
C -1.29 1.06 0.36
C 1.77 -2.64 -0.11
O 2.15 2.23 -2.47

**O/N=C\c1c(C(F)(F)F)ccc2ncccc12, C11H7F3N2O**

Harmonic vibrations (cm^-1): 37, 54, 68, 90, 160, 167, 204, 206, 259, 289, 337, 385, 408, 432, 448, 482, 507, 529, 559, 567, 590, 594, 642, 690, 697, 757, 782, 800, 840, 860, 876, 901, 922, 953, 976, 994, 1004, 1038, 1082, 1127, 1170, 1177, 1188, 1219, 1241, 1270, 1321, 1335, 1372, 1380, 1404, 1411, 1442, 1506, 1544, 1618, 1637, 1658, 1696, 3166, 3193, 3201, 3210, 3216, 3229, 3835
Zero-point energy: 436.3 kJ/mol
Entropy at 298.15 K (vibrations below 60 cm^-1 counted as 60): 486.4 J/(mol K)
Rotational constants (GHz): 0.818, 0.377, 0.284

24
O/N=C\c1c(C(F)(F)F)ccc2ncccc12 C11H7F3N2O
H -1.16 2.92 -2.05
C 1.18 -0.14 2.00
H -0.01 -1.79 -3.70
F -1.98 0.81 2.95
F -0.10 1.38 3.82
H 1.58 0.03 2.99
C 0.33 -1.57 -2.70
C -0.39 -0.76 -1.86
C 1.33 -1.13 -0.19
N -2.07 1.82 -0.86
H -1.32 -0.32 -2.18
N 2.04 -1.92 -1.04
C 1.86 -0.91 1.10
O -0.87 2.21 -1.46
H 2.13 -2.76 -2.89
H -2.78 0.60 0.53
C 1.55 -2.13 -2.24
C -0.58 0.30 0.39
F -0.95 2.56 2.24
C -0.76 1.31 2.67
C 0.11 -0.51 -0.56
H 2.80 -1.39 1.35
C -1.88 0.91 0.02
C -0.04 0.47 1.65

**O/N=C/c1c(CN[C@@H]2CCC[C@@](O)(Br)C2)cnc2snc(Cl)c12, C14H16BrClN4O2S**

Harmonic vibrations (cm^-1): 22, 29, 37, 42, 68, 81, 98, 129, 140, 155, 177, 200, 216, 239, 249, 267, 272, 283, 296, 320, 333, 348, 384, 397, 401, 423, 427, 444, 452, 461, 486, 496, 516, 546, 553, 581, 600, 612, 657, 715, 740, 775, 793, 804, 816, 867, 884, 892, 902, 939, 951, 954, 963, 968, 985, 1008, 1062, 1075, 1097, 1116, 1138, 1148, 1152, 1167, 1202, 1211, 1232, 1250, 1275, 1288, 1290, 1307, 1307, 1311, 1331, 1352, 1367, 1382, 1386, 1387, 1393, 1414, 1429, 1434, 1473, 1474, 1482, 1489, 1493, 1501, 1503, 1508, 1584, 1601, 1680, 2992, 3003, 3020, 3024, 3050, 3056, 3074, 3084, 3098, 3098, 3117, 3159, 3160, 3518, 3777, 3804
Zero-point energy: 781.9 kJ/mol
Entropy at 298.15 K (vibrations below 60 cm^-1 counted as 60): 642.1 J/(mol K)
Rotational constants (GHz): 0.407, 0.085, 0.074

39
O/N=C/c1c(CN[C@@H]2CCC[C@@](O)(Br)C2)cnc2snc(Cl)c12 C14H16BrClN4O2S
C 2.64 -0.75 -0.56
O 1.02 -4.22 1.14
H 3.01 -3.52 -0.34
H 1.12 1.95 -1.36
C -2.13 1.85 -0.27
C 0.37 1.49 -0.71
C -4.65 2.57 -0.16
H 4.55 -1.62 -0.07
H 3.62 -3.50 1.32
C -1.01 3.14 -1.98
H 3.02 0.26 -0.68
H -0.34 -2.07 0.60
H 2.62 -1.21 -1.56
H 0.67 1.69 0.32
H 3.65 -1.03 1.32
H 1.21 -0.20 0.94
Br 1.54 -2.17 2.93
N -1.24 0.65 1.60
C -3.19 3.51 -1.67
H -0.69 -0.56 2.91
O -1.52 -0.43 2.44
H -0.10 3.37 -2.53
C -2.19 0.80 0.76
S -4.73 4.25 -1.93
C 1.20 -0.71 -0.03
H -3.05 0.14 0.78
H 0.38 -0.22 -1.84
C 3.55 -1.55 0.36
H 1.61 -4.79 1.65
Cl -5.23 1.61 1.14
C 3.01 -2.95 0.60
N -2.09 3.81 -2.36
C -0.96 2.17 -0.97
C -3.29 2.56 -0.64
C 0.66 -2.11 0.18
C 1.56 -2.96 1.06
N 0.27 0.04 -0.87
N -5.48 3.38 -0.73
H 0.60 -2.64 -0.78